## Geometry and vibrations of Cc1ccc([C@H]2O[C@H]2C)cc1, C10H12O, computed (gas phase, Å, at the energy minimum)

Frequencies (harmonic, cm-1): 17, 51, 82, 158, 175, 200, 305, 332, 376, 390, 415, 470, 540, 587, 647, 718, 754, 798, 819, 841, 861, 884, 967, 988, 992, 1009, 1029, 1041, 1065, 1093, 1128, 1154, 1183, 1198, 1228, 1245, 1284, 1329, 1338, 1391, 1418, 1419, 1440, 1470, 1495, 1497, 1503, 1511, 1559, 1623, 1668, 3039, 3046, 3104, 3112, 3117, 3123, 3126, 3147, 3164, 3174, 3181, 3204
Zero-point energy: 510 kJ/mol
Entropy at 298.15 K (vibrations below 60 cm^-1 counted as 60): 423.6 J/(mol K)
Rotational constants (GHz): 2.814, 0.615, 0.587

23
Cc1ccc([C@H]2O[C@H]2C)cc1 C10H12O
H 0.8249 -3.5973 1.6381
C 0.5269 0.2967 0.6211
C -1.7111 0.6198 -0.2209
H 1.7013 -3.0758 0.1971
C -2.1658 1.8926 -2.3520
H 2.0818 1.1712 -0.5755
C 1.7381 -1.6787 1.8037
H -1.2278 -0.4286 1.5983
O 0.9393 -0.9464 2.7399
H 2.2900 0.4363 1.8866
H -2.7774 0.4687 -0.1117
H 2.7123 -1.9474 2.2003
H 0.1238 -2.3698 0.5744
H -2.2269 2.9776 -2.2619
C -1.2312 1.3226 -1.3227
H -1.8240 1.6664 -3.3611
C 1.0158 1.0090 -0.4746
C 1.4817 -0.2398 1.6244
H -3.1702 1.4906 -2.2341
H 0.5448 2.0541 -2.2821
C 1.0508 -2.7403 1.0048
C 0.1484 1.5083 -1.4352
C -0.8455 0.1102 0.7431